Proton affinities, calculated (isolated molecules, 298.15 K, machine-learned potential, ±0.5 kcal/mol):

COC(CC(C)(C)C)(OC)c1ccc(C#N)cc1:

ion formed: atom | proton affinity (kcal/mol)
COC(CC(C)(C)C)(OC)c1ccc(C#[NH+])cc1: N | 198.0

CSCOC(=O)CN(C)C:

CSCOC(=O)C[NH+](C)C: N | 230.5
C[SH+]COC(=O)CN(C)C: S | 197.1

C=Cc1cccc(C(=O)Cc2ccccc2)c1:

C=Cc1cccc(C(=[OH+])Cc2ccccc2)c1: O | 213.4

O=Cc1cnc(F)nn1:

O=Cc1cnc(F)[nH+]n1: N | 193.6
O=Cc1cnc(F)n[nH+]1: N | 193.1
O=Cc1c[nH+]c(F)nn1: N | 183.4
[OH+]=Cc1cnc(F)nn1: O | 180.4

c1cc2c(cn1)NCCCC2:

c1cc2c(c[nH+]1)NCCCC2: N | 231.9
c1cc2c(cn1)[NH2+]CCCC2: N | 217.4

CCOC(=O)CNC(C)=O:

CCOC(=O)CNC(C)=[OH+]: O | 217.6

COCOC1(C)C(F)CNCC1(F)[Si](C)(C)CB(O)OB(O)O:

COCOC1(C)C(F)C[NH2+]CC1(F)[Si](C)(C)CB(O)OB(O)O: N | 225.1
C[OH+]COC1(C)C(F)CNCC1(F)[Si](C)(C)CB(O)OB(O)O: O | 205.8
COC[OH+]C1(C)C(F)CNCC1(F)[Si](C)(C)CB(O)OB(O)O: O | 200.9
COCOC1(C)C(F)CNCC1(F)[Si](C)(C)CB([OH2+])OB(O)O: O | 187.2

O=C(O)CN=C=S:

O=C(O)C[NH+]=C=S: N | 193.2
OC(=[OH+])CN=C=S: O | 190.0
O=C(O)CN=C=[SH+]: S | 187.1
O=C([OH2+])CN=C=S: O | 169.3

CC#CNC(CF)C(=O)O:

CC#C[NH2+]C(CF)C(=O)O: N | 207.1
CC#CNC(CF)C(O)=[OH+]: O | 196.3

CC(C)(C)CNC(=O)C(N)C1CC1:

CC(C)(C)CNC(=O)C([NH3+])C1CC1: N | 227.5
CC(C)(C)CNC(=[OH+])C(N)C1CC1: O | 226.9

CSc1cc2cccc(C(C)(C)C)c2[nH]1:

C[SH+]c1cc2cccc(C(C)(C)C)c2[nH]1: S | 199.2